**Vibrations of C[C@H](c1cc[nH]n1)[C@@H](C)c1cccc2c1ccc1nnccc12, C19H18N4 (computed, isolated molecules, harmonic)**

Harmonic vibrations (cm^-1): 13, 25, 49, 63, 91, 102, 129, 170, 203, 217, 234, 244, 252, 262, 286, 306, 319, 342, 391, 425, 440, 471, 499, 506, 507, 528, 548, 577, 597, 619, 650, 662, 676, 708, 733, 742, 751, 778, 782, 814, 836, 850, 855, 865, 867, 896, 901, 926, 945, 971, 986, 992, 996, 1003, 1020, 1062, 1063, 1069, 1080, 1090, 1105, 1106, 1123, 1132, 1160, 1176, 1191, 1202, 1220, 1246, 1265, 1268, 1287, 1289, 1312, 1338, 1342, 1369, 1380, 1396, 1411, 1413, 1419, 1439, 1459, 1487, 1488, 1495, 1496, 1506, 1515, 1518, 1524, 1560, 1572, 1602, 1619, 1647, 1662, 3037, 3039, 3043, 3046, 3114, 3121, 3128, 3141, 3186, 3195, 3202, 3204, 3210, 3217, 3218, 3256, 3276, 3692
Zero-point energy: 879.6 kJ/mol
Entropy at 298.15 K (vibrations below 60 cm^-1 counted as 60): 577.7 J/(mol K)
Rotational constants (GHz): 0.552, 0.157, 0.147